Relaxed molecules: computed positions (Å); atoms in the order of the SMILES, hydrogens last

C1: at (2.269, 1.979, 0.823)
C2: at (2.300, 1.197, -0.255)
C3: at (1.121, 0.951, -1.153)
C4: at (0.780, -0.511, -1.234)
C5: at (-0.247, -1.114, -0.624)
C6: at (-1.255, -0.481, 0.241)
C7: at (-2.670, -1.006, 0.207)
C8: at (-1.807, -1.278, 1.399)
H9: at (1.365, 2.500, 1.110)
H10: at (3.142, 2.117, 1.444)
H11: at (3.219, 0.681, -0.511)
H12: at (0.273, 1.535, -0.800)
H13: at (1.360, 1.309, -2.158)
H14: at (1.451, -1.126, -1.821)
H15: at (-0.365, -2.184, -0.763)
H16: at (-1.150, 0.580, 0.414)
H17: at (-3.473, -0.292, 0.310)
H18: at (-2.871, -1.825, -0.468)
H19: at (-1.426, -2.280, 1.528)
H20: at (-2.017, -0.748, 2.315)

SMILES: C=CC/C=C\C1CC1

---

O1: at (2.097, -0.173, -1.733)
C2: at (2.407, -0.994, -0.900)
C3: at (1.537, -1.524, 0.204)
C4: at (0.129, -0.999, 0.436)
O5: at (-0.507, -1.408, 1.395)
N6: at (-0.349, -0.110, -0.454)
C7: at (-1.679, 0.462, -0.302)
Si8: at (-1.632, 2.090, 0.646)
H9: at (3.421, -1.426, -0.915)
H10: at (2.086, -1.408, 1.141)
H11: at (1.463, -2.606, 0.064)
H12: at (0.272, 0.200, -1.186)
H13: at (-2.118, 0.598, -1.291)
H14: at (-2.291, -0.260, 0.237)
H15: at (-0.805, 3.056, -0.106)
H16: at (-2.998, 2.631, 0.790)
H17: at (-1.031, 1.871, 1.973)

SMILES: O=CCC(=O)NC[SiH3]

---

C1: at (-1.788, 0.014, 1.927)
C2: at (-1.039, -0.903, 2.542)
O3: at (0.206, -1.329, 2.225)
C4: at (0.846, -0.707, 1.105)
C5: at (2.318, -1.040, 1.237)
C6: at (0.275, -1.227, -0.179)
C7: at (-0.106, -0.497, -1.230)
C8: at (-0.088, 0.970, -1.345)
C9: at (0.110, 1.579, -2.712)
C10: at (-1.237, 1.640, -2.065)
H11: at (-2.757, 0.235, 2.345)
H12: at (-1.492, 0.529, 1.028)
H13: at (-1.390, -1.419, 3.426)
H14: at (0.702, 0.373, 1.190)
H15: at (2.700, -0.688, 2.194)
H16: at (2.879, -0.571, 0.431)
H17: at (2.462, -2.118, 1.180)
H18: at (0.200, -2.308, -0.232)
H19: at (-0.484, -1.021, -2.104)
H20: at (0.339, 1.523, -0.522)
H21: at (0.244, 0.894, -3.536)
H22: at (0.688, 2.488, -2.775)
H23: at (-1.578, 2.591, -1.684)
H24: at (-2.013, 0.996, -2.449)

SMILES: C=CO[C@@H](C)/C=C\C1CC1

---

C1: at (-0.704, -1.027, 2.431)
C2: at (-1.217, -0.249, 1.667)
C3: at (-1.854, 0.693, 0.743)
O4: at (-2.122, 0.094, -0.515)
Si5: at (-1.060, 0.129, -1.765)
C6: at (0.643, -0.416, -1.204)
O7: at (1.127, 0.603, -0.339)
C8: at (2.301, 0.206, 0.334)
H9: at (-0.262, -1.714, 3.108)
H10: at (-1.215, 1.572, 0.635)
H11: at (-2.808, 1.013, 1.161)
H12: at (-0.949, 1.498, -2.308)
H13: at (-1.600, -0.794, -2.776)
H14: at (0.570, -1.371, -0.666)
H15: at (1.329, -0.570, -2.047)
H16: at (2.619, 1.037, 0.956)
H17: at (3.094, -0.041, -0.379)
H18: at (2.106, -0.666, 0.965)

SMILES: C#CCO[SiH2]COC

---

C1: at (1.666, -1.296, 2.373)
C2: at (1.604, 0.136, 2.829)
O3: at (1.411, 0.447, 3.982)
C4: at (1.761, 1.197, 1.747)
C5: at (0.411, 1.477, 1.158)
C6: at (0.026, 1.064, -0.057)
C7: at (-1.309, 1.288, -0.586)
C8: at (-1.780, 0.818, -1.755)
C9: at (-1.039, -0.073, -2.703)
C10: at (-1.342, -1.543, -2.419)
O11: at (-0.911, -1.933, -1.127)
H12: at (1.336, -1.956, 3.169)
H13: at (1.057, -1.442, 1.480)
H14: at (2.695, -1.537, 2.103)
H15: at (2.171, 2.090, 2.215)
H16: at (2.439, 0.844, 0.969)
H17: at (-0.295, 2.000, 1.795)
H18: at (0.734, 0.518, -0.672)
H19: at (-1.970, 1.885, 0.033)
H20: at (-2.807, 1.048, -2.012)
H21: at (0.037, 0.079, -2.631)
H22: at (-1.335, 0.152, -3.730)
H23: at (-0.804, -2.179, -3.119)
H24: at (-2.413, -1.734, -2.544)
H25: at (-1.343, -1.349, -0.496)

SMILES: CC(=O)C/C=C/C=C\CCO

---

C1: at (1.368, -3.642, -0.261)
C2: at (0.489, -3.204, 0.439)
C3: at (-0.543, -2.634, 1.296)
B4: at (-0.250, -1.227, 1.937)
C5: at (1.030, -0.380, 1.633)
C6: at (0.501, 0.507, 0.527)
C7: at (0.555, 0.088, -0.806)
C8: at (0.037, 0.881, -1.822)
C9: at (-0.548, 2.091, -1.487)
N10: at (-1.093, 2.935, -2.554)
O11: at (-0.977, 2.540, -3.705)
O12: at (-1.631, 3.984, -2.229)
C13: at (-0.637, 2.530, -0.174)
C14: at (-0.113, 1.727, 0.828)
H15: at (2.129, -4.046, -0.881)
H16: at (-1.494, -2.575, 0.757)
H17: at (-0.751, -3.314, 2.130)
H18: at (-1.102, -0.764, 2.632)
H19: at (1.865, -0.977, 1.269)
H20: at (1.347, 0.234, 2.473)
H21: at (1.010, -0.863, -1.045)
H22: at (0.081, 0.576, -2.856)
H23: at (-1.103, 3.478, 0.043)
H24: at (-0.170, 2.053, 1.857)

SMILES: C#CCBCc1ccc([N+](=O)[O-])cc1